Vibrations (calculated, isolated molecules, harmonic)

COCN(C)C(=O)Cc1ccncc1, C10H14N2O2

Frequencies (harmonic, cm-1): 27, 38, 58, 76, 105, 108, 132, 164, 206, 232, 285, 316, 352, 385, 418, 450, 482, 529, 585, 604, 678, 732, 749, 798, 825, 873, 896, 949, 956, 982, 994, 1008, 1009, 1066, 1094, 1106, 1141, 1145, 1151, 1186, 1208, 1228, 1241, 1244, 1262, 1293, 1316, 1347, 1375, 1422, 1441, 1448, 1478, 1484, 1491, 1498, 1504, 1516, 1520, 1527, 1532, 1609, 1646, 1723, 3017, 3033, 3068, 3071, 3083, 3119, 3124, 3131, 3149, 3149, 3169, 3174, 3186, 3196
Zero-point energy: 6.380 eV
Entropy at 298.15 K (vibrations below 60 cm^-1 counted as 60): 496.9 J/(mol K)
Rotational constants (GHz): 1.172, 0.429, 0.403

N/C=C\[C@@H](C=O)CCl, C5H8ClNO

Frequencies (harmonic, cm-1): 81, 102, 149, 182, 211, 240, 287, 373, 410, 535, 630, 656, 699, 730, 794, 838, 924, 970, 991, 1013, 1109, 1136, 1180, 1219, 1278, 1323, 1341, 1385, 1414, 1437, 1483, 1663, 1711, 1759, 2966, 3080, 3112, 3177, 3181, 3214, 3533, 3681
Zero-point energy: 3.484 eV
Entropy at 298.15 K (vibrations below 60 cm^-1 counted as 60): 386.5 J/(mol K)
Rotational constants (GHz): 2.848, 1.053, 0.966